Conformers of c1coc(Cc2cnncn2)c1, calculated (gas phase, atoms numbered as in the SMILES, hydrogens last, ±0.1 kcal/mol)

conformer: shape, relative energy (kcal/mol)
- 1: O3-C4-C5-C6 -69°; C4-C5-C6-C7 -17°, 0.00
- 2: O3-C4-C5-C6 76°; C4-C5-C6-C7 -60°, 0.33
- 3: O3-C4-C5-C6 169°; C4-C5-C6-C7 -67°, 0.81